Vibrations of CN(C)[C@H](N)C(=O)OCF, C5H11FN2O2, calculated (gas phase, harmonic)

Harmonic vibrations (cm^-1): 33, 58, 95, 111, 187, 233, 252, 257, 284, 334, 345, 372, 384, 414, 521, 604, 700, 769, 803, 884, 911, 1033, 1064, 1073, 1088, 1128, 1148, 1186, 1192, 1198, 1219, 1270, 1309, 1318, 1404, 1426, 1449, 1463, 1474, 1490, 1505, 1512, 1521, 1527, 1647, 1817, 2974, 2988, 3080, 3081, 3088, 3110, 3123, 3135, 3186, 3516, 3610
Zero-point energy: 109.9 kcal/mol
Entropy at 298.15 K (vibrations below 60 cm^-1 counted as 60): 434.1 J/(mol K)
Rotational constants (GHz): 1.889, 0.974, 0.819